**Calculated reaction energies (gas phase, 298.15 K, ±0.4 to 0.9 kcal/mol)**

reaction: reaction enthalpy (kcal/mol)
N#CC=NC(=O)Cc1ccc(N)cc1 + O[N+](=O)[O-] -> N#CC=NC(=O)Cc1ccc(N)cc1[N+](=O)[O-] + O: -30.1
N#CC=NC(=O)Cc1ccc(N)cc1 + C -> C#N + CC=NC(=O)Cc1ccc(N)cc1: 0.2
N#CC=NC(=O)Cc1ccc(N)cc1 + ClCl -> N#CC=NC(=O)Cc1ccc(N)c(Cl)c1 + Cl: -29.8
N#CC=NC(=O)Cc1ccc(N)cc1 + C -> CC(=O)N=CC#N + Cc1ccc(N)cc1: 3.7
N#CC=NC(=O)Cc1ccc(N)cc1 + O[N+](=O)[O-] -> N#CC=NC(=O)Cc1ccc(N)c([N+](=O)[O-])c1 + O: -31.9
N#CC=NC(=O)Cc1ccc(N)cc1 + ClCl -> N#CC=NC(=O)C(Cl)c1ccc(N)cc1 + Cl: -25.3
N#CC=NC(=O)Cc1ccc(N)cc1 + O -> NC(=O)C=NC(=O)Cc1ccc(N)cc1: -24.3
N#CC=NC(=O)Cc1ccc(N)cc1 + [H][H] -> N#CCNC(=O)Cc1ccc(N)cc1: -38.1
CC(O)B(O)O + ClCl -> OB(O)C(O)CCl + Cl: -30.4
CC(O)B(O)O + C -> CC + OCB(O)O: 5.0
CC(O)B(O)O -> CC(=O)B(O)O + [H][H]: 17.0
CC(O)B(O)O -> C=CB(O)O + O: 10.0
CC(O)B(O)O + ClCl -> CC(O)(Cl)B(O)O + Cl: -33.2
C#Cc1cc2cccc(C3CC3)c2[nH]1 + C -> C#C + Cc1cc2cccc(C3CC3)c2[nH]1: 7.3
C#Cc1cc2cccc(C3CC3)c2[nH]1 + [H][H] -> C#Cc1cc2cccc(C(C)C)c2[nH]1: -36.2
C#Cc1cc2cccc(C3CC3)c2[nH]1 + ClCl -> C#Cc1[nH]c2c(C3CC3)cccc2c1Cl + Cl: -27.4
C#Cc1cc2cccc(C3CC3)c2[nH]1 + ClCl -> C#Cc1cc2cc(Cl)cc(C3CC3)c2[nH]1 + Cl: -29.4
C#Cc1cc2cccc(C3CC3)c2[nH]1 + [H][H] -> C#Cc1cc2cccc(CCC)c2[nH]1: -35.7
C#Cc1cc2cccc(C3CC3)c2[nH]1 + ClCl -> C#Cc1cc2cccc(C3(Cl)CC3)c2[nH]1 + Cl: -29.6
C#Cc1cc2cccc(C3CC3)c2[nH]1 + [H][H] -> C=Cc1cc2cccc(C3CC3)c2[nH]1: -42.7
C#Cc1cc2cccc(C3CC3)c2[nH]1 + O[N+](=O)[O-] -> C#Cc1cc2c([N+](=O)[O-])ccc(C3CC3)c2[nH]1 + O: -31.4